Calculated bond lengths and angles (isolated molecules, atoms numbered as in the SMILES, hydrogens last)

O=C(C[C@@H]1CCCNCC1)[C@@H]1CCC[C@H]2SCC[C@H]21:

| bond | length (Å) |
| --- | --- |
| O1=C2 | 1.213 |
| C2-C3 | 1.512 |
| C3-C4 | 1.521 |
| C4-C5 | 1.549 |
| C5-C6 | 1.524 |
| C6-C7 | 1.546 |
| C7-N8 | 1.459 |
| N8-C9 | 1.456 |
| C9-C10 | 1.525 |
| C2-C11 | 1.517 |
| C11-C12 | 1.535 |
| C12-C13 | 1.522 |
| C13-C14 | 1.522 |
| C14-C15 | 1.524 |
| C15-S16 | 1.833 |
| S16-C17 | 1.825 |
| C17-C18 | 1.530 |
| C18-C19 | 1.526 |
| C10-C4 | 1.531 |
| C19-C11 | 1.528 |
| C19-C15 | 1.530 |
| C3-H20 | 1.093 |
| C3-H21 | 1.098 |
| C4-H22 | 1.092 |
| C5-H23 | 1.090 |
| C5-H24 | 1.092 |
| C6-H25 | 1.091 |
| C6-H26 | 1.091 |
| C7-H27 | 1.099 |
| C7-H28 | 1.090 |
| N8-H29 | 1.010 |
| C9-H30 | 1.092 |
| C9-H31 | 1.100 |
| C10-H32 | 1.091 |
| C10-H33 | 1.093 |
| C11-H34 | 1.095 |
| C12-H35 | 1.092 |
| C12-H36 | 1.094 |
| C13-H37 | 1.091 |
| C13-H38 | 1.092 |
| C14-H39 | 1.094 |
| C14-H40 | 1.091 |
| C15-H41 | 1.091 |
| C17-H42 | 1.087 |
| C17-H43 | 1.089 |
| C18-H44 | 1.091 |
| C18-H45 | 1.091 |
| C19-H46 | 1.092 |

| angle | value (degrees) |
| --- | --- |
| O1-C2-C3 | 122.2 |
| O1-C2-C11 | 121.8 |
| C3-C2-C11 | 116.0 |
| C2-C3-C4 | 114.0 |
| C3-C4-C5 | 110.2 |
| C3-C4-C10 | 110.9 |
| C5-C4-C10 | 114.2 |
| C4-C5-C6 | 114.5 |
| C5-C6-C7 | 113.1 |
| C6-C7-N8 | 112.7 |
| C7-N8-C9 | 114.3 |
| N8-C9-C10 | 111.2 |
| C9-C10-C4 | 114.9 |
| C2-C11-C12 | 108.3 |

O=C(C[C@@H]1CCCNCS1)[C@@]12CCCC[C@@H]1SCNC2:

| bond | length (Å) |
| --- | --- |
| O1=C2 | 1.210 |
| C2-C3 | 1.511 |
| C3-C4 | 1.522 |
| C4-C5 | 1.530 |
| C5-C6 | 1.528 |
| C6-C7 | 1.532 |
| C7-N8 | 1.455 |
| N8-C9 | 1.441 |
| C9-S10 | 1.829 |
| C2-C11 | 1.547 |
| C11-C12 | 1.548 |
| C12-C13 | 1.522 |
| C13-C14 | 1.520 |
| C14-C15 | 1.522 |
| C15-C16 | 1.532 |
| C16-S17 | 1.826 |
| S17-C18 | 1.807 |
| C18-N19 | 1.445 |
| N19-C20 | 1.459 |
| S10-C4 | 1.817 |
| C16-C11 | 1.546 |
| C20-C11 | 1.532 |
| C3-H21 | 1.086 |
| C3-H22 | 1.099 |
| C4-H23 | 1.092 |
| C5-H24 | 1.091 |
| C5-H25 | 1.096 |
| C6-H26 | 1.095 |
| C6-H27 | 1.093 |
| C7-H28 | 1.092 |
| C7-H29 | 1.090 |
| N8-H30 | 1.010 |
| C9-H31 | 1.089 |
| C9-H32 | 1.092 |
| C12-H33 | 1.096 |
| C12-H34 | 1.090 |
| C13-H35 | 1.091 |
| C13-H36 | 1.093 |
| C14-H37 | 1.094 |
| C14-H38 | 1.090 |
| C15-H39 | 1.093 |
| C15-H40 | 1.090 |
| C16-H41 | 1.094 |
| C18-H42 | 1.097 |
| C18-H43 | 1.088 |
| N19-H44 | 1.011 |
| C20-H45 | 1.098 |
| C20-H46 | 1.088 |

| angle | value (degrees) |
| --- | --- |
| O1-C2-C3 | 121.1 |
| O1-C2-C11 | 118.1 |
| C3-C2-C11 | 120.5 |
| C2-C3-C4 | 114.2 |
| C3-C4-C5 | 112.5 |
| C3-C4-S10 | 114.4 |
| C5-C4-S10 | 111.5 |
| C4-C5-C6 | 117.2 |
| C5-C6-C7 | 116.9 |
| C6-C7-N8 | 114.7 |
| C7-N8-C9 | 119.0 |
| N8-C9-S10 | 119.0 |
| C9-S10-C4 | 104.0 |
| C2-C11-C12 | 103.8 |

O=C(C[C@@H]1CCCNCS1)[C@@]12CCCC[C@H]1SCNC2:

| bond | length (Å) |
| --- | --- |
| O1=C2 | 1.215 |
| C2-C3 | 1.511 |
| C3-C4 | 1.529 |
| C4-C5 | 1.526 |
| C5-C6 | 1.530 |
| C6-C7 | 1.532 |
| C7-N8 | 1.454 |
| N8-C9 | 1.436 |
| C9-S10 | 1.832 |
| C2-C11 | 1.548 |
| C11-C12 | 1.538 |
| C12-C13 | 1.525 |
| C13-C14 | 1.525 |
| C14-C15 | 1.527 |
| C15-C16 | 1.526 |
| C16-S17 | 1.817 |
| S17-C18 | 1.806 |
| C18-N19 | 1.451 |
| N19-C20 | 1.457 |
| S10-C4 | 1.830 |
| C16-C11 | 1.541 |
| C20-C11 | 1.536 |
| C3-H21 | 1.096 |
| C3-H22 | 1.085 |
| C4-H23 | 1.093 |
| C5-H24 | 1.089 |
| C5-H25 | 1.094 |
| C6-H26 | 1.094 |
| C6-H27 | 1.093 |
| C7-H28 | 1.091 |
| C7-H29 | 1.094 |
| N8-H30 | 1.011 |
| C9-H31 | 1.090 |
| C9-H32 | 1.088 |
| C12-H33 | 1.095 |
| C12-H34 | 1.089 |
| C13-H35 | 1.091 |
| C13-H36 | 1.094 |
| C14-H37 | 1.094 |
| C14-H38 | 1.090 |
| C15-H39 | 1.091 |
| C15-H40 | 1.092 |
| C16-H41 | 1.097 |
| C18-H42 | 1.099 |
| C18-H43 | 1.088 |
| N19-H44 | 1.011 |
| C20-H45 | 1.102 |
| C20-H46 | 1.090 |

| angle | value (degrees) |
| --- | --- |
| O1-C2-C3 | 120.4 |
| O1-C2-C11 | 116.9 |
| C3-C2-C11 | 122.6 |
| C2-C3-C4 | 115.4 |
| C3-C4-C5 | 113.9 |
| C3-C4-S10 | 110.5 |
| C5-C4-S10 | 115.4 |
| C4-C5-C6 | 115.3 |
| C5-C6-C7 | 114.0 |
| C6-C7-N8 | 118.2 |
| C7-N8-C9 | 116.1 |
| N8-C9-S10 | 116.8 |
| C9-S10-C4 | 105.2 |
| C2-C11-C12 | 107.7 |

O=C(C[C@@H]1CCCOC1)c1cccc2c1NCSC2:

| bond | length (Å) |
| --- | --- |
| O1=C2 | 1.228 |
| C2-C3 | 1.521 |
| C3-C4 | 1.520 |
| C4-C5 | 1.527 |
| C5-C6 | 1.524 |
| C6-C7 | 1.518 |
| C7-O8 | 1.417 |
| O8-C9 | 1.413 |
| C2-C10 | 1.474 |
| C10:C11 | 1.403 |
| C11:C12 | 1.379 |
| C12:C13 | 1.394 |
| C13:C14 | 1.383 |
| C14:C15 | 1.419 |
| C15-N16 | 1.360 |
| N16-C17 | 1.436 |
| C17-S18 | 1.805 |
| S18-C19 | 1.808 |
| C9-C4 | 1.523 |
| C15:C10 | 1.425 |
| C19-C14 | 1.503 |
| C3-H20 | 1.092 |
| C3-H21 | 1.096 |
| C4-H22 | 1.092 |
| C5-H23 | 1.096 |
| C5-H24 | 1.089 |
| C6-H25 | 1.091 |
| C6-H26 | 1.092 |
| C7-H27 | 1.099 |
| C7-H28 | 1.088 |
| C9-H29 | 1.101 |
| C9-H30 | 1.090 |
| C11-H31 | 1.079 |
| C12-H32 | 1.080 |
| C13-H33 | 1.083 |
| N16-H34 | 1.011 |
| C17-H35 | 1.087 |
| C17-H36 | 1.092 |
| C19-H37 | 1.088 |
| C19-H38 | 1.092 |

| angle | value (degrees) |
| --- | --- |
| O1-C2-C3 | 118.8 |
| O1-C2-C10 | 122.2 |
| C3-C2-C10 | 118.9 |
| C2-C3-C4 | 113.3 |
| C3-C4-C5 | 112.2 |
| C3-C4-C9 | 109.8 |
| C5-C4-C9 | 109.0 |
| C4-C5-C6 | 110.2 |
| C5-C6-C7 | 110.0 |
| C6-C7-O8 | 111.5 |
| C7-O8-C9 | 111.4 |
| O8-C9-C4 | 112.3 |
| C2-C10-C11 | 119.5 |
| C2-C10-C15 | 121.4 |

O=C(C[C@@H]1CCCS1)C1(S(=O)(=O)Nc2ccccc2)CCCCC1:

| bond | length (Å) |
| --- | --- |
| O1=C2 | 1.212 |
| C2-C3 | 1.513 |
| C3-C4 | 1.522 |
| C4-C5 | 1.528 |
| C5-C6 | 1.525 |
| C6-C7 | 1.523 |
| C7-S8 | 1.826 |
| C2-C9 | 1.538 |
| C9-S10 | 1.827 |
| S10=O11 | 1.426 |
| S10=O12 | 1.431 |
| S10-N13 | 1.631 |
| N13-C14 | 1.423 |
| C14:C15 | 1.393 |
| C15:C16 | 1.390 |
| C16:C17 | 1.391 |
| C17:C18 | 1.390 |
| C18:C19 | 1.389 |
| C9-C20 | 1.537 |
| C20-C21 | 1.527 |
| C21-C22 | 1.523 |
| C22-C23 | 1.523 |
| C23-C24 | 1.528 |
| S8-C4 | 1.835 |
| C24-C9 | 1.532 |
| C19:C14 | 1.393 |
| C3-H25 | 1.088 |
| C3-H26 | 1.097 |
| C4-H27 | 1.087 |
| C5-H28 | 1.091 |
| C5-H29 | 1.091 |
| C6-H30 | 1.090 |
| C6-H31 | 1.090 |
| C7-H32 | 1.087 |
| C7-H33 | 1.088 |
| N13-H34 | 1.020 |
| C15-H35 | 1.079 |
| C16-H36 | 1.081 |
| C17-H37 | 1.080 |
| C18-H38 | 1.081 |
| C19-H39 | 1.082 |
| C20-H40 | 1.089 |
| C20-H41 | 1.093 |
| C21-H42 | 1.091 |
| C21-H43 | 1.095 |
| C22-H44 | 1.091 |
| C22-H45 | 1.094 |
| C23-H46 | 1.090 |
| C23-H47 | 1.092 |
| C24-H48 | 1.091 |
| C24-H49 | 1.088 |

| angle | value (degrees) |
| --- | --- |
| O1-C2-C3 | 120.8 |
| O1-C2-C9 | 120.3 |
| C3-C2-C9 | 118.9 |
| C2-C3-C4 | 112.6 |
| C3-C4-C5 | 111.6 |
| C3-C4-S8 | 111.9 |
| C5-C4-S8 | 104.5 |
| C4-C5-C6 | 106.8 |
| C5-C6-C7 | 106.2 |
| C6-C7-S8 | 106.1 |
| C7-S8-C4 | 94.8 |
| C2-C9-S10 | 106.6 |
| C2-C9-C20 | 112.5 |
| C2-C9-C24 | 111.1 |